Bond dissociation enthalpies (computed, gas phase, 298.15 K, from a machine-learned potential, ±2 kJ/mol):

**CCCO (1-propanol)**

bond: radicals formed | bond dissociation enthalpy (kJ/mol)
O-H: CCC[O] + [H] (hydrogen atom) | 438
C-H: [CH2]CCO + [H] (hydrogen atom) | 425
C-H: C[CH]CO + [H] (hydrogen atom) | 414
C-H: CC[CH]O + [H] (hydrogen atom) | 398
C-O: [CH2]CC + [OH] (hydroxyl radical) | 393
C-C: [CH3] (methyl radical) + [CH2]CO | 375
C-C: [CH2]C (ethyl radical) + [CH2]O | 359

**CC(=O)CCCC(Cl)CC(=O)O**

O-H: CC(=O)CCCC(Cl)CC([O])=O + [H] (hydrogen atom) | 460
C-O: CC(=O)CCCC(Cl)C[C]=O + [OH] (hydroxyl radical) | 459
C-H: CC(=O)C[CH]CC(Cl)CC(=O)O + [H] (hydrogen atom) | 417
C-H: CC(=O)CC[CH]C(Cl)CC(=O)O + [H] (hydrogen atom) | 411
C-H: CC(=O)CCC[C](Cl)CC(=O)O + [H] (hydrogen atom) | 406
C-H: [CH2]C(=O)CCCC(Cl)CC(=O)O + [H] (hydrogen atom) | 405
C-H: CC(=O)CCCC(Cl)[CH]C(=O)O + [H] (hydrogen atom) | 401
C-C: [CH2]C(Cl)CCCC(C)=O + O=[C]O | 386
C-H: CC(=O)[CH]CCC(Cl)CC(=O)O + [H] (hydrogen atom) | 385
C-C: [CH2]CC(C)=O + [CH2]C(Cl)CC(=O)O | 375
C-C: [CH2]CCC(C)=O + O=C(O)C[CH]Cl | 371
C-C: [CH3] (methyl radical) + O=[C]CCCC(Cl)CC(=O)O | 354
C-C: [CH2]C(C)=O + [CH2]CC(Cl)CC(=O)O | 352
C-C: CC(=O)CCC[CH]Cl + [CH2]C(=O)O | 348
C-C: C[C]=O (acetyl radical) + [CH2]CCC(Cl)CC(=O)O | 348
C-Cl: CC(=O)CCC[CH]CC(=O)O + [Cl] (chlorine atom) | 347

**C=CCNC=CCN**

C-H: [CH]=CCNC=CCN + [H] (hydrogen atom) | 466
C-H: C=CCNC=[C]CN + [H] (hydrogen atom) | 463
C-H: C=[C]CNC=CCN + [H] (hydrogen atom) | 452
C-H: C=CCN[C]=CCN + [H] (hydrogen atom) | 448
N-H: C=CCNC=CC[NH] + [H] (hydrogen atom) | 422
C-N: C=CC[NH] + [CH]=CCN | 420
C-C: [CH]=CNCC=C + [CH2]N | 397
C-C: [CH]=C (vinyl radical) + [CH2]NC=CCN | 378
N-H: C=CC[N]C=CCN + [H] (hydrogen atom) | 357
C-H: C=CCNC=C[CH]N + [H] (hydrogen atom) | 330
C-H: C=C[CH]NC=CCN + [H] (hydrogen atom) | 313
C-N: [CH2]C=CNCC=C + [NH2] (amino radical) | 287
C-N: [CH2]C=C (allyl radical) + [NH]C=CCN | 235

**COC1CCCC(S(C)(=O)=O)C1**

C-H: [CH2]S(=O)(=O)C1CCCC(OC)C1 + [H] (hydrogen atom) | 436
C-H: COC1[CH]C(S(C)(=O)=O)CCC1 + [H] (hydrogen atom) | 421
C-H: COC1CC[CH]C(S(C)(=O)=O)C1 + [H] (hydrogen atom) | 418
C-H: COC1[CH]CCC(S(C)(=O)=O)C1 + [H] (hydrogen atom) | 418
C-H: COC1C[CH]CC(S(C)(=O)=O)C1 + [H] (hydrogen atom) | 416
C-H: COC1CCC[C](S(C)(=O)=O)C1 + [H] (hydrogen atom) | 409
C-H: CO[C]1CCCC(S(C)(=O)=O)C1 + [H] (hydrogen atom) | 401
C-H: [CH2]OC1CCCC(S(C)(=O)=O)C1 + [H] (hydrogen atom) | 401
C-O: C[O] (methoxy radical) + CS(=O)(=O)C1C[CH]CCC1 | 365
C-O: [CH3] (methyl radical) + CS(=O)(=O)C1CCCC([O])C1 | 355
C-S: COC1C[CH]CCC1 + C[S](=O)=O | 305
C-S: COC1CCCC([S](=O)=O)C1 + [CH3] (methyl radical) | 298

**O=C(C=CCF)CCO**

C-H: O=C([C]=CCF)CCO + [H] (hydrogen atom) | 469
C-H: O=C(C=[C]CF)CCO + [H] (hydrogen atom) | 461
O-H: [O]CCC(=O)C=CCF + [H] (hydrogen atom) | 451
C-C: [CH]=CC(=O)CCO + [CH2]F | 430
C-C: O=[C]CCO + [CH]=CCF | 411
C-O: [CH2]CC(=O)C=CCF + [OH] (hydroxyl radical) | 402
C-H: O=C(C=CCF)C[CH]O + [H] (hydrogen atom) | 397
C-F: [CH2]C=CC(=O)CCO + [F] (fluorine atom) | 394
C-H: O=C([CH]CO)C=CCF + [H] (hydrogen atom) | 390
C-C: O=[C]C=CCF + [CH2]CO | 362
C-C: [CH2]C(=O)C=CCF + [CH2]O | 347
C-H: O=C(C=C[CH]F)CCO + [H] (hydrogen atom) | 339

**C#CCC(=O)Nc1cccc(N)c1**

C-H: [C]#CCC(=O)Nc1cccc(N)c1 + [H] (hydrogen atom) | 559
C-C: [C]#C + [CH2]C(=O)Nc1cccc(N)c1 | 510
C-H: C#CCC(=O)Nc1[c]ccc(N)c1 + [H] (hydrogen atom) | 478
C-H: C#CCC(=O)Nc1cc[c]c(N)c1 + [H] (hydrogen atom) | 477
C-H: C#CCC(=O)Nc1[c]c(N)ccc1 + [H] (hydrogen atom) | 477
C-N: C#CCC([NH])=O + Nc1c[c]ccc1 | 475
C-H: C#CCC(=O)Nc1c[c]cc(N)c1 + [H] (hydrogen atom) | 472
C-N: C#CCC(=O)Nc1c[c]ccc1 + [NH2] (amino radical) | 438
N-H: C#CCC(=O)[N]c1cccc(N)c1 + [H] (hydrogen atom) | 413
N-H: C#CCC(=O)Nc1cccc([NH])c1 + [H] (hydrogen atom) | 383
C-N: C#CC[C]=O + [NH]c1cccc(N)c1 | 364
C-H: C#C[CH]C(=O)Nc1cccc(N)c1 + [H] (hydrogen atom) | 361
C-C: C#C[CH2] + Nc1cccc(N[C]=O)c1 | 322

**C=C(C)C(=C)C=CCO**

C-H: [CH]=C(C=CCO)C(=C)C + [H] (hydrogen atom) | 470
C-H: [CH]=C(C)C(=C)C=CCO + [H] (hydrogen atom) | 469
C-H: C=C(C)C(=C)C=[C]CO + [H] (hydrogen atom) | 460
O-H: C=C(C)C(=C)C=CC[O] + [H] (hydrogen atom) | 440
C-C: C=[C]C(=C)C + [CH]=CCO | 438
C-H: C=C(C)C(=C)[C]=CCO + [H] (hydrogen atom) | 425
C-C: C=[C]C + C=[C]C=CCO | 419
C-C: [CH]=CC(=C)C(=C)C + [CH2]O | 412
C-C: C=[C]C(=C)C=CCO + [CH3] (methyl radical) | 382
C-H: [CH2]C(=C)C(=C)C=CCO + [H] (hydrogen atom) | 369
C-H: C=C(C)C(=C)C=C[CH]O + [H] (hydrogen atom) | 322
C-O: [CH2]C=CC(=C)C(=C)C + [OH] (hydroxyl radical) | 312

**O=C(O)c1cc(Cl)on1**

C-H: O=C(O)c1[c]c(Cl)on1 + [H] (hydrogen atom) | 519
O-H: [O]C(=O)c1cc(Cl)on1 + [H] (hydrogen atom) | 468
C-O: O=[C]c1cc(Cl)on1 + [OH] (hydroxyl radical) | 459
C-C: O=[C]O + Clc1c[c]no1 | 444
C-Cl: O=C(O)c1c[c]on1 + [Cl] (chlorine atom) | 417